One bond to hydrogen stretched or pressed: computed positions (Å) and forces (eV/Å, ±0.009); atoms in the order of the SMILES, hydrogens last

molecule,bond,relaxed length (Å),length (Å),"force on H, away from its neighbour (eV/Å)",energy above the relaxed shape (eV)
O=C1OC[C@@H](c2ccc(F)cc2)[C@H]1c1cccs1,C17–H29,1.076,1.291,-4.331,0.568
C[S@@](=O)/C=C/C=C/C=C\c1ccncc1,C9–H24,1.083,1.409,-4.661,1.027
C=C[C@@H](OC/C=C\[S@](C)=O)C1CC1,C9–H24,1.088,1.195,-2.699,0.162
Fc1ccc(/C=C\OCC(F)F)cc1,C7–H18,1.083,0.996,3.904,0.156

**O=C1OC[C@@H](c2ccc(F)cc2)[C@H]1c1cccs1**

{"atoms": ["O", "C", "O", "C", "C", "C", "C", "C", "C", "F", "C", "C", "C", "C", "C", "C", "C", "S", "H", "H", "H", "H", "H", "H", "H", "H", "H", "H", "H"],
 "positions": [[-2.894, 1.188, -1.215], [-2.483, 0.744, -0.187], [-3.073, -0.304, 0.438], [-2.345, -0.655, 1.628], [-0.945, -0.074, 1.449], [0.01, -0.974, 0.707], [1.376, -0.885, 0.977], [2.301, -1.645, 0.271], [1.836, -2.498, -0.713], [2.72, -3.235, -1.403], [0.491, -2.619, -1.007], [-0.42, -1.85, -0.291], [-1.293, 1.206, 0.646], [-0.183, 1.818, -0.135], [0.149, 1.64, -1.449], [1.355, 2.302, -1.807], [1.918, 2.971, -0.759], [0.982, 2.802, 0.665], [-2.854, -0.215, 2.486], [-2.358, -1.738, 1.712], [-0.512, 0.188, 2.412], [1.725, -0.205, 1.742], [3.359, -1.581, 0.472], [0.171, -3.299, -1.783], [-1.472, -1.934, -0.528], [-1.702, 1.94, 1.35], [-0.456, 1.066, -2.133], [1.78, 2.288, -2.798], [2.998, 3.679, -0.747]],
 "forces": [[-0.006, 0.009, -0.02], [0.001, 0.007, 0.008], [0.002, -0.012, 0.013], [-0.028, -0.003, 0.016], [-0.005, -0.007, -0.019], [0.015, 0.002, 0.003], [-0.007, -0.019, -0.017], [-0.033, 0.024, 0.021], [-0.003, -0.013, -0.014], [0.001, -0.003, 0.0], [0.006, -0.008, -0.017], [-0.019, 0.012, 0.006], [0.017, 0.004, 0.02], [0.005, -0.002, -0.022], [-0.003, 0.002, 0.038], [0.163, 0.099, -0.072], [3.359, 2.186, 0.06], [0.092, 0.079, 0.038], [0.008, -0.009, -0.014], [0.003, 0.011, -0.001], [0.009, 0.005, 0.016], [0.005, 0.005, 0.003], [0.026, 0.0, 0.003], [0.001, 0.006, 0.009], [0.009, -0.006, 0.001], [0.001, -0.003, -0.005], [0.012, 0.005, -0.003], [-0.001, -0.004, -0.013], [-3.628, -2.366, -0.037]]}

**C[S@@](=O)/C=C/C=C/C=C\c1ccncc1**

{"atoms": ["C", "S", "O", "C", "C", "C", "C", "C", "C", "C", "C", "C", "N", "C", "C", "H", "H", "H", "H", "H", "H", "H", "H", "H", "H", "H", "H", "H"],
 "positions": [[-5.049, 0.286, 2.695], [-3.865, 1.621, 2.459], [-2.735, 1.357, 3.379], [-3.346, 1.133, 0.837], [-2.069, 0.787, 0.635], [-1.522, 0.432, -0.655], [-0.237, 0.062, -0.827], [0.298, -0.322, -2.114], [1.577, -0.649, -2.391], [2.719, -0.607, -1.47], [3.693, -1.607, -1.522], [4.77, -1.557, -0.649], [4.955, -0.588, 0.252], [4.035, 0.38, 0.282], [2.919, 0.418, -0.544], [-4.517, -0.66, 2.622], [-5.831, 0.359, 1.941], [-5.47, 0.415, 3.688], [-4.087, 1.208, 0.049], [-1.412, 0.769, 1.499], [-2.185, 0.47, -1.514], [0.412, 0.02, 0.04], [-0.421, -0.392, -2.922], [1.864, -1.116, -3.689], [3.606, -2.42, -2.228], [5.525, -2.333, -0.672], [4.201, 1.171, 1.003], [2.236, 1.254, -0.487]],
 "forces": [[-0.003, 0.006, -0.014], [0.029, -0.018, 0.022], [-0.02, 0.008, -0.01], [-0.042, 0.011, -0.013], [0.047, -0.023, -0.016], [-0.066, 0.012, -0.031], [0.099, -0.018, 0.085], [0.059, -0.135, -0.411], [0.771, -1.28, -3.626], [0.115, -0.176, -0.324], [0.014, -0.009, 0.04], [-0.001, -0.038, 0.003], [-0.017, 0.061, 0.013], [0.036, -0.05, 0.015], [-0.076, 0.078, -0.027], [0.004, 0.003, 0.002], [0.009, -0.003, 0.006], [-0.009, 0.003, 0.0], [0.015, -0.001, 0.01], [-0.005, 0.006, -0.001], [0.009, 0.003, 0.015], [-0.006, 0.001, -0.008], [-0.003, 0.011, 0.019], [-0.942, 1.542, 4.297], [-0.008, 0.011, -0.027], [-0.013, 0.012, -0.003], [-0.005, -0.01, -0.014], [0.008, -0.005, -0.001]]}

**C=C[C@@H](OC/C=C\[S@](C)=O)C1CC1**

{"atoms": ["C", "C", "C", "O", "C", "C", "C", "S", "C", "O", "C", "C", "C", "H", "H", "H", "H", "H", "H", "H", "H", "H", "H", "H", "H", "H", "H", "H", "H"],
 "positions": [[-2.905, -1.688, 1.249], [-1.643, -1.267, 1.198], [-0.785, -1.34, -0.03], [-0.369, -0.031, -0.421], [-1.408, 0.69, -1.042], [-0.96, 2.053, -1.439], [0.251, 2.6, -1.355], [1.796, 1.874, -0.818], [1.565, 2.255, 0.93], [2.83, 2.816, -1.313], [0.439, -2.184, 0.21], [1.665, -1.601, 0.85], [1.685, -1.994, -0.603], [-3.484, -1.635, 2.159], [-3.388, -2.111, 0.377], [-1.164, -0.847, 2.076], [-1.368, -1.78, -0.85], [-1.754, 0.152, -1.935], [-2.272, 0.78, -0.374], [-1.754, 2.673, -1.844], [0.434, 3.614, -1.692], [2.476, 1.949, 1.441], [1.423, 3.33, 1.024], [0.619, 1.65, 1.338], [0.191, -3.199, 0.49], [2.206, -2.211, 1.557], [1.659, -0.543, 1.062], [2.238, -2.878, -0.884], [1.69, -1.187, -1.318]],
 "forces": [[0.026, 0.008, -0.001], [-0.024, -0.019, -0.012], [-0.014, 0.012, -0.003], [-0.031, -0.001, -0.017], [0.044, -0.01, -0.016], [-0.043, 0.01, -0.009], [0.035, 0.0, 0.006], [-0.072, -0.055, 0.002], [-1.944, -1.239, 0.821], [-0.011, 0.006, 0.038], [0.016, -0.005, 0.003], [0.009, -0.016, -0.001], [-0.002, -0.045, 0.018], [-0.007, 0.0, 0.005], [-0.001, -0.001, -0.006], [0.006, 0.004, 0.012], [0.002, -0.003, 0.003], [0.0, 0.003, 0.01], [-0.01, 0.0, 0.015], [0.011, -0.009, 0.003], [-0.003, 0.006, -0.01], [-0.048, -0.051, 0.041], [-0.071, -0.013, 0.034], [2.143, 1.36, -0.917], [0.004, 0.005, -0.003], [-0.009, 0.007, -0.01], [-0.001, 0.012, 0.006], [-0.005, 0.012, 0.004], [-0.002, 0.022, -0.014]]}

**Fc1ccc(/C=C\OCC(F)F)cc1**

{"atoms": ["F", "C", "C", "C", "C", "C", "C", "O", "C", "C", "F", "F", "C", "C", "H", "H", "H", "H", "H", "H", "H", "H", "H"],
 "positions": [[-3.399, 2.776, -2.382], [-2.279, 2.174, -1.945], [-2.285, 1.571, -0.702], [-1.127, 0.952, -0.248], [0.033, 0.929, -1.035], [1.285, 0.293, -0.629], [1.57, -0.4, 0.478], [0.677, -0.603, 1.492], [1.084, -1.513, 2.488], [0.717, -2.927, 2.105], [1.476, -3.337, 1.059], [0.989, -3.745, 3.153], [-0.009, 1.555, -2.288], [-1.157, 2.18, -2.752], [-3.183, 1.592, -0.102], [-1.124, 0.484, 0.722], [2.11, 0.385, -1.322], [2.473, -0.795, 0.619], [2.159, -1.464, 2.669], [0.553, -1.251, 3.401], [-0.33, -3.039, 1.829], [0.878, 1.552, -2.908], [-1.19, 2.663, -3.717]],
 "forces": [[-0.008, 0.002, -0.007], [0.011, 0.001, -0.002], [-0.011, 0.007, 0.006], [0.015, -0.018, -0.005], [-0.007, 0.019, -0.002], [-0.083, 0.034, -0.006], [-3.383, 1.495, -0.555], [-0.116, 0.02, 0.019], [-0.012, 0.017, 0.01], [-0.006, -0.007, 0.016], [0.005, 0.006, -0.007], [-0.003, 0.006, -0.009], [0.046, -0.018, 0.012], [-0.033, 0.012, -0.008], [0.002, 0.002, 0.0], [0.003, 0.0, 0.004], [0.011, -0.002, -0.007], [3.534, -1.562, 0.56], [0.014, -0.005, 0.008], [0.02, -0.007, -0.022], [0.012, -0.005, -0.001], [-0.012, -0.002, 0.003], [-0.001, 0.004, -0.007]]}